# Reaction thermochemistry (calculated, gas phase, 298.15 K, machine-learned potential, ±0.6 kcal/mol)

reaction	type	heat of reaction (kcal/mol)
CC + COC(CN)OC → COC(C)(CN)OC + C	reverse of the exchange of groups with methane	-6.9
COC(CN)(CCl)OC + Cl → COC(C)(CN)OC + ClCl	reverse of the chlorination of a saturated carbon	25.1
COC(CO)(CCl)OC + Cl → COC(C)(CO)OC + ClCl	reverse of the chlorination of a saturated carbon	26.2
CC + COC(CO)OC → COC(C)(CO)OC + C	reverse of the exchange of groups with methane	-7.3
COC(Cl)(CCl)OC + Cl → COC(C)(Cl)OC + ClCl	reverse of the chlorination of a saturated carbon	25.7
CC + COC(Cl)OC → COC(C)(Cl)OC + C	reverse of the exchange of groups with methane	-7.9
COC(C)(N)OCCl + Cl → COC(C)(N)OC + ClCl	reverse of the chlorination of a saturated carbon	31.8
CC + COC(N)OC → COC(C)(N)OC + C	reverse of the exchange of groups with methane	-6.2
COC(C)(OCCl)B(O)O + Cl → COC(C)(OC)B(O)O + ClCl	reverse of the chlorination of a saturated carbon	31.4
COC(CCl)(OC)B(O)O + Cl → COC(C)(OC)B(O)O + ClCl	reverse of the chlorination of a saturated carbon	28.0
CNC(=O)C(C)(OC)OC + O → COC(C)(OC)C(=O)O + CN	reverse of the condensation of the acid with methylamine	10.0
COC(CCl)(OC)C(=O)O + Cl → COC(C)(OC)C(=O)O + ClCl	reverse of the chlorination of a saturated carbon	24.0